# Geometry of NCN(C=O)C[N+](=O)[O-], C3H7N3O3 (calculated, gas phase, Å, at the energy minimum)

16
C3H7N3O3
O -1.4681 1.8468 -0.4653
C -1.1506 -0.4471 0.0030
H 1.2193 0.6106 2.1021
O -3.1110 0.4742 -0.8281
H 0.8792 0.9566 -1.1511
H -1.0441 -1.0831 -0.8697
O -0.7074 0.2239 2.6121
H 2.0780 -1.6370 -0.6007
H -1.7484 -0.9179 0.7751
N 0.1086 -0.0527 0.5015
H 2.0081 -0.8034 -2.0073
C 1.1893 0.1990 -0.4317
N -1.9811 0.7426 -0.4641
N 1.5088 -1.0133 -1.1554
H 2.0122 0.6134 0.1554
C 0.2071 0.2874 1.8241

Rotational constants (GHz): 2.003, 1.359, 0.982